Tautomers, computed (gas phase, 298.15 K, ±2 kJ/mol)

tautomer A	tautomer B	ΔH (A to B) (kJ/mol)	ΔG (A to B) (kJ/mol)
Cc1cccc(CC=[N+]([O-])O)c1	Cc1cccc(CC[N+](=O)[O-])c1	-50	-49